# Reaction thermochemistry (computed, isolated molecules, 298.15 K, from a machine-learned potential, ±0.03 eV)

reaction: type, ΔH (eV), Gibbs energy of reaction (eV)
CC(C)COS(=O)(=O)O + methane (C) → ethane (CC) + CCCOS(=O)(=O)O: exchange of groups with methane, 0.194, 0.151
CC(C)COS(=O)(=O)O + chlorine (ClCl) → CC(CCl)COS(=O)(=O)O + hydrogen chloride (Cl): chlorination of a saturated carbon, -1.248, -1.201
CC(C)COS(=O)(=O)O + chlorine (ClCl) → CC(C)(Cl)COS(=O)(=O)O + hydrogen chloride (Cl): chlorination of a saturated carbon, -1.382, -1.305
CC(C)COS(=O)(=O)O + water (O) → CC(C)CO + O=S(=O)(O)O: hydrolysis of the sulfonate or sulfate, 0.275, 0.222
CC(C)COS(=O)(=O)O + methane (C) → propane (CCC) + CCOS(=O)(=O)O: exchange of groups with methane, 0.198, 0.112